# Deprotonation enthalpies, calculated (gas phase, 298.15 K, machine-learned potential, ±0.5 kcal/mol)

## OC=CC=Cc1cccs1

ion formed,atom,deprotonation enthalpy (kcal/mol)
[O-]C=CC=Cc1cccs1,O,336.2

## O=C(OCBr)C(O)Br

ion formed,atom,deprotonation enthalpy (kcal/mol)
O=C(OCBr)[C-](O)Br,C,354.2

## CC(C)(C)C1CCC(CN)CC1

ion formed,atom,deprotonation enthalpy (kcal/mol)
CC(C)(C)C1CCC(C[NH-])CC1,N,394.7

## CP(C)CC(=O)C(=O)CS

ion formed,atom,deprotonation enthalpy (kcal/mol)
CP(C)CC(=O)C(=O)C[S-],S,334.7
CP(C)CC(=O)C(=O)[CH-]S,C,337.5
CP(C)[CH-]C(=O)C(=O)CS,C,338.8

## CSC(N)C(=O)NCF

ion formed,atom,deprotonation enthalpy (kcal/mol)
CSC(N)C(=O)[N-]CF,N,345.2
CS[C-](N)C(=O)NCF,C,355.8

## COC(=O)c1ccnc(OC(C)=O)c1

ion formed,atom,deprotonation enthalpy (kcal/mol)
[CH2-]C(=O)Oc1cc(C(=O)OC)ccn1,C,356.2

## OC(CF)CCc1ccccc1

ion formed,atom,deprotonation enthalpy (kcal/mol)
[O-]C(CF)CCc1ccccc1,O,364.8

## CC(=O)CC(=N)Oc1ccccc1

ion formed,atom,deprotonation enthalpy (kcal/mol)
CC(=O)[CH-]C(=N)Oc1ccccc1,C,338.5
[CH2-]C(=O)CC(=N)Oc1ccccc1,C,353.6

## O=C(O)C=NO

ion formed,atom,deprotonation enthalpy (kcal/mol)
O=C([O-])C=NO,O,323.9
O=C(O)C=N[O-],O,334.4